**Calculated conformers (gas phase, atoms numbered as in the SMILES, hydrogens last, from a machine-learned potential, ±0.4 kJ/mol)**

**Br[C@H]1C=C[C@@H](Cc2ccccc2)C=C1**

conformer: shape | ΔE (kJ/mol)
1: C4-C5-C6-C7 -61°; C5-C6-C7-C8 101° | 0.00
2: C4-C5-C6-C7 63°; C5-C6-C7-C8 89° | 0.07
3: C4-C5-C6-C7 -173°; C5-C6-C7-C8 72° | 0.25

**Br[C@H]1C=C[C@@H](Oc2ccccc2)C=C1**

1: C4-C5-O6-C7 65°; C5-O6-C7-C8 0° | 0.00
2: C4-C5-O6-C7 -78°; C5-O6-C7-C8 0° | 0.16
3: C4-C5-O6-C7 -157°; C5-O6-C7-C8 -3° | 0.24